# Isomers, calculated (gas phase, 298.15 K)

## C7H7ClFNO (±2 kJ/mol)

isomer	relative enthalpy (kJ/mol)
Nc1cc(F)c(CO)c(Cl)c1	0.0
OCc1ccnc(CF)c1Cl	36.4

## C15H17F3 (±1.2 kJ/mol)

isomer	relative enthalpy (kJ/mol)
CC(C)[C@H]1C[C@@H]1/C=C/c1ccc(C(F)(F)F)cc1	0.0
CC(C)[C@H]1C[C@H]1/C=C/c1ccc(C(F)(F)F)cc1	3.6
CC(C)[C@H]1C[C@@H]1/C=C\c1ccc(C(F)(F)F)cc1	6.9
CC(C)[C@H]1C[C@H]1/C=C\c1ccc(C(F)(F)F)cc1	9.3

## C5H6N2O4 (±0.9 kJ/mol)

isomer	relative enthalpy (kJ/mol)
NC(=O)[C@H]1C(=O)NC(=O)[C@@H]1O	0.0
NC(=O)[C@H]1C(=O)NC(=O)[C@H]1O	0.7